Enthalpies of isomers of C16H16F3NO (calculated, isolated molecules, 298.15 K, ±0.3 kcal/mol):

| isomer | relative enthalpy (kcal/mol) |
| --- | --- |
| FC(F)(F)Oc1ccc(C#C[C@@H]2CC[C@@H]3NCC[C@H]23)cc1 | 0.0 |
| FC(F)(F)Oc1ccc(C#C[C@@H]2CC[C@H]3NCC[C@@H]23)cc1 | 0.4 |
| FC(F)(F)Oc1ccc(C#C[C@@H]2CC[C@H]3NCC[C@H]23)cc1 | 10.5 |
| FC(F)(F)Oc1ccc(C#C[C@@H]2CC[C@@H]3NCC[C@@H]23)cc1 | 10.6 |